# Bond dissociation enthalpies (computed, isolated molecules, 298.15 K, some bonds left out, ±2 kJ/mol)

## CC#CC1NC(=O)NC1=O

| bond | radicals formed | bond dissociation enthalpy (kJ/mol) |
| --- | --- | --- |
| C-H | CC#C[C]1NC(=O)NC1=O + [H] | 313 |
| C-H | [CH2]C#CC1NC(=O)NC1=O + [H] | 384 |
| C-C | [C]#CC + O=C1[CH]NC(=O)N1 | 445 |
| N-H | CC#CC1[N]C(=O)NC1=O + [H] | 455 |
| N-H | CC#CC1NC(=O)[N]C1=O + [H] | 501 |
| C-C | [CH3] + [C]#CC1NC(=O)NC1=O | 534 |

## CC(=O)C1NC(=O)NC1=O

| bond | radicals formed | bond dissociation enthalpy (kJ/mol) |
| --- | --- | --- |
| C-C | C[C]=O + O=C1[CH]NC(=O)N1 | 288 |
| C-H | CC(=O)[C]1NC(=O)NC1=O + [H] | 323 |
| C-C | [CH3] + O=[C]C1NC(=O)NC1=O | 374 |
| C-H | [CH2]C(=O)C1NC(=O)NC1=O + [H] | 402 |
| N-H | CC(=O)C1[N]C(=O)NC1=O + [H] | 462 |
| N-H | CC(=O)C1NC(=O)[N]C1=O + [H] | 505 |

## CC(=O)OC1NC(=O)NC1=O

| bond | radicals formed | bond dissociation enthalpy (kJ/mol) |
| --- | --- | --- |
| C-O | CC([O])=O + O=C1[CH]NC(=O)N1 | 313 |
| C-H | CC(=O)O[C]1NC(=O)NC1=O + [H] | 374 |
| C-C | [CH3] + O=[C]OC1NC(=O)NC1=O | 405 |
| C-H | [CH2]C(=O)OC1NC(=O)NC1=O + [H] | 413 |
| C-O | C[C]=O + [O]C1NC(=O)NC1=O | 418 |
| N-H | CC(=O)OC1[N]C(=O)NC1=O + [H] | 462 |
| N-H | CC(=O)OC1NC(=O)[N]C1=O + [H] | 502 |

## CC(C)(C)C1NC(=O)NC1=O

| bond | radicals formed | bond dissociation enthalpy (kJ/mol) |
| --- | --- | --- |
| C-C | C[C](C)C + O=C1[CH]NC(=O)N1 | 310 |
| C-H | CC(C)(C)[C]1NC(=O)NC1=O + [H] | 349 |
| C-C | [CH3] + C[C](C)C1NC(=O)NC1=O | 364 |
| C-H | [CH2]C(C)(C)C1NC(=O)NC1=O + [H] | 427 |
| N-H | CC(C)(C)C1[N]C(=O)NC1=O + [H] | 448 |
| N-H | CC(C)(C)C1NC(=O)[N]C1=O + [H] | 501 |

## CC(C)C1NC(=O)NC1=O

| bond | radicals formed | bond dissociation enthalpy (kJ/mol) |
| --- | --- | --- |
| C-C | C[CH]C + O=C1[CH]NC(=O)N1 | 316 |
| C-H | CC(C)[C]1NC(=O)NC1=O + [H] | 350 |
| C-C | [CH3] + C[CH]C1NC(=O)NC1=O | 375 |
| C-H | C[C](C)C1NC(=O)NC1=O + [H] | 405 |
| C-H | [CH2]C(C)C1NC(=O)NC1=O + [H] | 425 |
| N-H | CC(C)C1[N]C(=O)NC1=O + [H] | 448 |
| N-H | CC(C)C1NC(=O)[N]C1=O + [H] | 501 |

## CN(C)C1NC(=O)NC1=O

| bond | radicals formed | bond dissociation enthalpy (kJ/mol) |
| --- | --- | --- |
| C-N | C[N]C + O=C1[CH]NC(=O)N1 | 283 |
| C-N | [CH3] + C[N]C1NC(=O)NC1=O | 332 |
| C-H | CN(C)[C]1NC(=O)NC1=O + [H] | 335 |
| C-H | [CH2]N(C)C1NC(=O)NC1=O + [H] | 394 |
| N-H | CN(C)C1NC(=O)[N]C1=O + [H] | 448 |
| N-H | CN(C)C1[N]C(=O)NC1=O + [H] | 458 |

## COC1NC(=O)NC1=O

| bond | radicals formed | bond dissociation enthalpy (kJ/mol) |
| --- | --- | --- |
| C-O | C[O] + O=C1[CH]NC(=O)N1 | 304 |
| C-H | CO[C]1NC(=O)NC1=O + [H] | 347 |
| C-O | [CH3] + [O]C1NC(=O)NC1=O | 355 |
| C-H | [CH2]OC1NC(=O)NC1=O + [H] | 412 |
| N-H | COC1[N]C(=O)NC1=O + [H] | 461 |

## COc1ccc(C2NC(=O)NC2=O)cc1

| bond | radicals formed | bond dissociation enthalpy (kJ/mol) |
| --- | --- | --- |
| C-O | [CH3] + [O]c1ccc(C2NC(=O)NC2=O)cc1 | 275 |
| C-H | COc1ccc([C]2NC(=O)NC2=O)cc1 + [H] | 312 |
| C-C | COc1cc[c]cc1 + O=C1[CH]NC(=O)N1 | 374 |
| C-H | [CH2]Oc1ccc(C2NC(=O)NC2=O)cc1 + [H] | 410 |
| C-O | C[O] + O=C1NC(=O)C(c2cc[c]cc2)N1 | 429 |
| N-H | COc1ccc(C2[N]C(=O)NC2=O)cc1 + [H] | 452 |
| C-H | COc1c[c]c(C2NC(=O)NC2=O)cc1 + [H] | 472 |
| C-H | COc1[c]cc(C2NC(=O)NC2=O)cc1 + [H] | 472 |
| N-H | COc1ccc(C2NC(=O)[N]C2=O)cc1 + [H] | 500 |